# Enthalpies of isomers of C7H13NO2, calculated (gas phase, 298.15 K, ±1.9 kJ/mol)

isomer	enthalpy above the lowest of these (kJ/mol)
N[C@@H](O)CC(=O)CC1CC1	84
CC(=O)OCNCC1CC1	72
CCCC(=O)/N=C/CCO	44
NC(=O)[C@@H](O)CC1CCC1	27
CC(=O)CC[C@@H](N)C(C)=O	0